**Conformers, calculated (isolated molecules, atoms numbered as in the SMILES, hydrogens last, ±0.4 kJ/mol)**

CS[C@@](C#N)(CO)c1c(C(F)(F)[C@H](O)Cl)nnc(F)c1S

conformer: shape | ΔE (kJ/mol)
- 1: C1-S2-C3-C4 62°; S2-C3-C6-O7 176°; C3-C6-O7-H27 71°; S2-C3-C8-C9 122°; C8-C9-C10-F11 -12°; hydrogen bond O14-H···N5 2.11 Å | 0.00
- 2: C1-S2-C3-C4 67°; S2-C3-C6-O7 -53°; C3-C6-O7-H27 -67°; S2-C3-C8-C9 142°; C8-C9-C10-F11 -89° | 2.18
- 3: C1-S2-C3-C4 61°; S2-C3-C6-O7 -55°; C3-C6-O7-H27 -66°; S2-C3-C8-C9 -35°; C8-C9-C10-F11 100° | 5.47
- 4: C1-S2-C3-C4 -29°; S2-C3-C6-O7 -71°; C3-C6-O7-H27 -73°; S2-C3-C8-C9 82°; C8-C9-C10-F11 0°; hydrogen bond O14-H···N5 2.20 Å | 12.30

CSCOC(=O)NCC(N)=O

- 1: C1-S2-C3-O4 -73°; S2-C3-O4-C5 101°; C3-O4-C5-O6 7°; O4-C5-N7-C8 -179°; C5-N7-C8-C9 -81°; hydrogen bond N10-H···O6 2.04 Å | 0.00
- 2: C1-S2-C3-O4 71°; S2-C3-O4-C5 179°; C3-O4-C5-O6 1°; O4-C5-N7-C8 179°; C5-N7-C8-C9 -81°; hydrogen bond N10-H···O6 2.06 Å | 4.36
- 3: C1-S2-C3-O4 -71°; S2-C3-O4-C5 -178°; C3-O4-C5-O6 0°; O4-C5-N7-C8 -179°; C5-N7-C8-C9 -83°; hydrogen bond N10-H···O6 2.07 Å | 4.43

FC(F)(F)OCC[C@@H](Cl)OC(F)(F)F

- 1: F1-C2-O5-C6 -60°; C2-O5-C6-C7 178°; O5-C6-C7-C8 -62°; C6-C7-C8-Cl9 176°; C7-C8-O10-C11 145° | 0.00
- 2: F1-C2-O5-C6 -61°; C2-O5-C6-C7 179°; O5-C6-C7-C8 59°; C6-C7-C8-Cl9 61°; C7-C8-O10-C11 146° | 0.97
- 3: F1-C2-O5-C6 177°; C2-O5-C6-C7 -102°; O5-C6-C7-C8 -60°; C6-C7-C8-Cl9 175°; C7-C8-O10-C11 145° | 3.96
- 4: F1-C2-O5-C6 -179°; C2-O5-C6-C7 -178°; O5-C6-C7-C8 -175°; C6-C7-C8-Cl9 176°; C7-C8-O10-C11 145° | 7.26

O=CC#COc1ccccc1

- 1: C4-O5-C6-C7 0° | 0.00
- 2: C4-O5-C6-C7 -178° | 2.92